Calculated heats of reaction (isolated molecules, 298.15 K, from a machine-learned potential, ±0.5 kcal/mol)

{"reaction": "O=NOCCBr + methane (C) → bromoethane (CCBr) + methyl nitrite (CON=O)", "delta_h_kcal_per_mol": 4.2}